Electron affinities of radicals, calculated (isolated molecules, 298.15 K, ±3 kJ/mol)

radical: anion; electron affinity (kJ/mol)
COC(=O)[CH]C=Cc1cccc(N(C)C)c1: COC(=O)[CH-]C=Cc1cccc(N(C)C)c1; 181.7